Bond dissociation enthalpies (calculated, isolated molecules, 298.15 K, machine-learned potential, ±2 kJ/mol)

**CC(O)(O)c1ccc(C#N)cc1**

{"bond": "C-C", "radicals_formed": "CC(O)(O)c1cc[c]cc1 + [C]#N", "bond_dissociation_enthalpy_kj_per_mol": 561}
{"bond": "C-H", "radicals_formed": "CC(O)(O)c1c[c]c(C#N)cc1 + [H]", "bond_dissociation_enthalpy_kj_per_mol": 479}
{"bond": "C-H", "radicals_formed": "CC(O)(O)c1[c]cc(C#N)cc1 + [H]", "bond_dissociation_enthalpy_kj_per_mol": 477}
{"bond": "O-H", "radicals_formed": "CC([O])(O)c1ccc(C#N)cc1 + [H]", "bond_dissociation_enthalpy_kj_per_mol": 451}
{"bond": "C-H", "radicals_formed": "[CH2]C(O)(O)c1ccc(C#N)cc1 + [H]", "bond_dissociation_enthalpy_kj_per_mol": 432}
{"bond": "C-C", "radicals_formed": "C[C](O)O + N#Cc1cc[c]cc1", "bond_dissociation_enthalpy_kj_per_mol": 423}
{"bond": "C-O", "radicals_formed": "C[C](O)c1ccc(C#N)cc1 + [OH]", "bond_dissociation_enthalpy_kj_per_mol": 364}
{"bond": "C-C", "radicals_formed": "[CH3] + N#Cc1ccc([C](O)O)cc1", "bond_dissociation_enthalpy_kj_per_mol": 322}

**CC(O)(O)c1ccc(Cl)cc1**

{"bond": "C-H", "radicals_formed": "CC(O)(O)c1c[c]c(Cl)cc1 + [H]", "bond_dissociation_enthalpy_kj_per_mol": 478}
{"bond": "C-H", "radicals_formed": "CC(O)(O)c1[c]cc(Cl)cc1 + [H]", "bond_dissociation_enthalpy_kj_per_mol": 474}
{"bond": "O-H", "radicals_formed": "CC([O])(O)c1ccc(Cl)cc1 + [H]", "bond_dissociation_enthalpy_kj_per_mol": 450}
{"bond": "C-H", "radicals_formed": "[CH2]C(O)(O)c1ccc(Cl)cc1 + [H]", "bond_dissociation_enthalpy_kj_per_mol": 432}
{"bond": "C-C", "radicals_formed": "C[C](O)O + Clc1cc[c]cc1", "bond_dissociation_enthalpy_kj_per_mol": 423}
{"bond": "C-Cl", "radicals_formed": "CC(O)(O)c1cc[c]cc1 + [Cl]", "bond_dissociation_enthalpy_kj_per_mol": 407}
{"bond": "C-O", "radicals_formed": "C[C](O)c1ccc(Cl)cc1 + [OH]", "bond_dissociation_enthalpy_kj_per_mol": 371}
{"bond": "C-C", "radicals_formed": "[CH3] + O[C](O)c1ccc(Cl)cc1", "bond_dissociation_enthalpy_kj_per_mol": 332}

**CC(O)(O)c1ccc(F)cc1**

{"bond": "C-F", "radicals_formed": "CC(O)(O)c1cc[c]cc1 + [F]", "bond_dissociation_enthalpy_kj_per_mol": 530}
{"bond": "C-H", "radicals_formed": "CC(O)(O)c1c[c]c(F)cc1 + [H]", "bond_dissociation_enthalpy_kj_per_mol": 481}
{"bond": "C-H", "radicals_formed": "CC(O)(O)c1[c]cc(F)cc1 + [H]", "bond_dissociation_enthalpy_kj_per_mol": 475}
{"bond": "O-H", "radicals_formed": "CC([O])(O)c1ccc(F)cc1 + [H]", "bond_dissociation_enthalpy_kj_per_mol": 449}
{"bond": "C-H", "radicals_formed": "[CH2]C(O)(O)c1ccc(F)cc1 + [H]", "bond_dissociation_enthalpy_kj_per_mol": 432}
{"bond": "C-C", "radicals_formed": "C[C](O)O + Fc1cc[c]cc1", "bond_dissociation_enthalpy_kj_per_mol": 424}
{"bond": "C-O", "radicals_formed": "C[C](O)c1ccc(F)cc1 + [OH]", "bond_dissociation_enthalpy_kj_per_mol": 375}
{"bond": "C-C", "radicals_formed": "[CH3] + O[C](O)c1ccc(F)cc1", "bond_dissociation_enthalpy_kj_per_mol": 337}